## Enthalpies of homolysis, computed (isolated molecules, 298.15 K, ±0.5 kcal/mol)

### Clc1ccc(CO[SiH2]c2ccccc2)cc1

bond: radicals formed | enthalpy of homolysis (kcal/mol)
C-Cl: chlorine atom ([Cl]) + [c]1ccc(CO[SiH2]c2ccccc2)cc1 | 97.6
C-C: Clc1cc[c]cc1 + [CH2]O[SiH2]c1ccccc1 | 102.2
C-O: [CH2]c1ccc(Cl)cc1 + [O][SiH2]c1ccccc1 | 84.9
O-Si: [O]Cc1ccc(Cl)cc1 + [SiH2]c1ccccc1 | 115.3
C-Si: [SiH2]OCc1ccc(Cl)cc1 + phenyl radical ([c]1ccccc1) | 103.7
C-H: Clc1[c]cc(CO[SiH2]c2ccccc2)cc1 + hydrogen atom ([H]) | 114.3
C-H: Clc1c[c]c(CO[SiH2]c2ccccc2)cc1 + hydrogen atom ([H]) | 113.0
C-H: Clc1ccc([CH]O[SiH2]c2ccccc2)cc1 + hydrogen atom ([H]) | 85.0
Si-H: Clc1ccc(CO[SiH]c2ccccc2)cc1 + hydrogen atom ([H]) | 93.6
C-H: Clc1ccc(CO[SiH2]c2[c]cccc2)cc1 + hydrogen atom ([H]) | 111.4
C-H: Clc1ccc(CO[SiH2]c2c[c]ccc2)cc1 + hydrogen atom ([H]) | 112.3
C-H: Clc1ccc(CO[SiH2]c2cc[c]cc2)cc1 + hydrogen atom ([H]) | 112.3

### FC(F)(F)OCO[SiH2]C1CC1

C-F: fluorine atom ([F]) + F[C](F)OCO[SiH2]C1CC1 | 128.7
C-O: F[C](F)F + [O]CO[SiH2]C1CC1 | 101.2
C-O: [O]C(F)(F)F + [CH2]O[SiH2]C1CC1 | 100.4
C-O: [CH2]OC(F)(F)F + [O][SiH2]C1CC1 | 101.1
O-Si: [O]COC(F)(F)F + [SiH2]C1CC1 | 116.0
C-Si: FC(F)(F)OCO[SiH2] + [CH]1CC1 | 100.8
C-H: FC(F)(F)O[CH]O[SiH2]C1CC1 + hydrogen atom ([H]) | 98.4
Si-H: FC(F)(F)OCO[SiH]C1CC1 + hydrogen atom ([H]) | 94.8
C-H: FC(F)(F)OCO[SiH2][C]1CC1 + hydrogen atom ([H]) | 103.0
C-H: FC(F)(F)OCO[SiH2]C1[CH]C1 + hydrogen atom ([H]) | 107.8

### FC(F)(F)OCO[SiH3]

C-F: fluorine atom ([F]) + F[C](F)OCO[SiH3] | 128.1
C-O: F[C](F)F + [O]CO[SiH3] | 100.3
C-O: [O]C(F)(F)F + [CH2]O[SiH3] | 99.6
C-O: [CH2]OC(F)(F)F + [O][SiH3] | 100.3
O-Si: [O]COC(F)(F)F + [SiH3] | 111.6
C-H: FC(F)(F)O[CH]O[SiH3] + hydrogen atom ([H]) | 97.7
Si-H: FC(F)(F)OCO[SiH2] + hydrogen atom ([H]) | 93.4

### FC(F)(F)O[SiH2]OCc1ccc(Cl)cc1

C-F: fluorine atom ([F]) + F[C](F)O[SiH2]OCc1ccc(Cl)cc1 | 128.2
C-O: F[C](F)F + [O][SiH2]OCc1ccc(Cl)cc1 | 116.0
O-Si: [O]C(F)(F)F + [SiH2]OCc1ccc(Cl)cc1 | 134.2
O-Si: FC(F)(F)O[SiH2] + [O]Cc1ccc(Cl)cc1 | 121.6
C-O: [O][SiH2]OC(F)(F)F + [CH2]c1ccc(Cl)cc1 | 85.3
C-C: [CH2]O[SiH2]OC(F)(F)F + Clc1cc[c]cc1 | 101.9
C-Cl: FC(F)(F)O[SiH2]OCc1cc[c]cc1 + chlorine atom ([Cl]) | 97.0
Si-H: FC(F)(F)O[SiH]OCc1ccc(Cl)cc1 + hydrogen atom ([H]) | 96.5
C-H: FC(F)(F)O[SiH2]O[CH]c1ccc(Cl)cc1 + hydrogen atom ([H]) | 84.8
C-H: FC(F)(F)O[SiH2]OCc1[c]cc(Cl)cc1 + hydrogen atom ([H]) | 113.6
C-H: FC(F)(F)O[SiH2]OCc1c[c]c(Cl)cc1 + hydrogen atom ([H]) | 114.6

### FC(F)(F)O[SiH2]OCc1ccco1

C-F: fluorine atom ([F]) + F[C](F)O[SiH2]OCc1ccco1 | 128.4
C-O: F[C](F)F + [O][SiH2]OCc1ccco1 | 116.1
O-Si: [O]C(F)(F)F + [SiH2]OCc1ccco1 | 134.6
O-Si: FC(F)(F)O[SiH2] + [O]Cc1ccco1 | 122.9
C-O: [O][SiH2]OC(F)(F)F + [CH2]c1ccco1 | 82.4
C-C: [CH2]O[SiH2]OC(F)(F)F + [c]1ccco1 | 110.4
Si-H: FC(F)(F)O[SiH]OCc1ccco1 + hydrogen atom ([H]) | 95.7
C-H: FC(F)(F)O[SiH2]O[CH]c1ccco1 + hydrogen atom ([H]) | 85.6
C-H: FC(F)(F)O[SiH2]OCc1[c]cco1 + hydrogen atom ([H]) | 120.6
C-H: FC(F)(F)O[SiH2]OCc1c[c]co1 + hydrogen atom ([H]) | 120.3
C-H: FC(F)(F)O[SiH2]OCc1cc[c]o1 + hydrogen atom ([H]) | 119.9

### FC(F)CO[SiH2]C1CCC1

C-F: fluorine atom ([F]) + F[CH]CO[SiH2]C1CCC1 | 120.9
C-C: F[CH]F + [CH2]O[SiH2]C1CCC1 | 91.6
C-O: [CH2]C(F)F + [O][SiH2]C1CCC1 | 96.5
O-Si: [O]CC(F)F + [SiH2]C1CCC1 | 116.1
C-Si: FC(F)CO[SiH2] + [CH]1CCC1 | 88.7
C-H: F[C](F)CO[SiH2]C1CCC1 + hydrogen atom ([H]) | 102.4
C-H: FC(F)[CH]O[SiH2]C1CCC1 + hydrogen atom ([H]) | 95.9
Si-H: FC(F)CO[SiH]C1CCC1 + hydrogen atom ([H]) | 93.1
C-H: FC(F)CO[SiH2][C]1CCC1 + hydrogen atom ([H]) | 95.1
C-H: FC(F)CO[SiH2]C1[CH]CC1 + hydrogen atom ([H]) | 98.3
C-H: FC(F)CO[SiH2]C1C[CH]C1 + hydrogen atom ([H]) | 99.7

### FCCO[SiH2]C(F)F

C-F: fluorine atom ([F]) + [CH2]CO[SiH2]C(F)F | 113.7
C-C: [CH2]F + [CH2]O[SiH2]C(F)F | 91.1
C-O: [CH2]CF + [O][SiH2]C(F)F | 98.9
O-Si: [O]CCF + FC(F)[SiH2] | 117.3
C-Si: FCCO[SiH2] + F[CH]F | 83.9
C-F: F[CH][SiH2]OCCF + fluorine atom ([F]) | 110.9
C-H: F[CH]CO[SiH2]C(F)F + hydrogen atom ([H]) | 101.4
C-H: FC[CH]O[SiH2]C(F)F + hydrogen atom ([H]) | 96.9
Si-H: FCCO[SiH]C(F)F + hydrogen atom ([H]) | 94.4
C-H: FCCO[SiH2][C](F)F + hydrogen atom ([H]) | 93.5

### FCCO[SiH3]

C-F: fluorine atom ([F]) + [CH2]CO[SiH3] | 113.2
C-C: [CH2]F + [CH2]O[SiH3] | 89.4
C-O: [CH2]CF + [O][SiH3] | 96.7
O-Si: [O]CCF + [SiH3] | 113.2
C-H: F[CH]CO[SiH3] + hydrogen atom ([H]) | 100.5
C-H: FC[CH]O[SiH3] + hydrogen atom ([H]) | 95.5
Si-H: FCCO[SiH2] + hydrogen atom ([H]) | 92.7